# Heats of reaction (calculated, gas phase, 298.15 K, ±2 kJ/mol)

reaction: type, reaction enthalpy (kJ/mol)
- O=C(O)CC(Cl)CO = O=C(O)CC=CO + Cl: loss of hydrogen chloride, 42
- O=C(O)CC(Cl)CO = C=C(Cl)CC(=O)O + O: loss of water, 45
- O=[N+]([O-])C(Cl)CO + C = CC(Cl)[N+](=O)[O-] + CO: exchange of groups with methane, 22
- O=[N+]([O-])C(Cl)CO = C=C(Cl)[N+](=O)[O-] + O: loss of water, 52
- OCC(Cl)B(O)O = C=C(Cl)B(O)O + O: loss of water, 32
- OCC(Cl)B(O)O = OC=CB(O)O + Cl: loss of hydrogen chloride, 20